# Bond lengths and angles, calculated (isolated molecules, atoms numbered as in the SMILES, hydrogens last)

## [N-]=[N+]=NC(=O)[C@@H]1CCC[C@H]1S

bond	length (Å)
N1=N2	1.122
N2=N3	1.251
N3-C4	1.431
C4=O5	1.204
C4-C6	1.505
C6-C7	1.537
C7-C8	1.529
C8-C9	1.525
C9-C10	1.530
C10-S11	1.810
C10-C6	1.559
C6-H12	1.090
C7-H13	1.090
C7-H14	1.087
C8-H15	1.088
C8-H16	1.092
C9-H17	1.088
C9-H18	1.093
C10-H19	1.091
S11-H20	1.338

angle	value (degrees)
N1-N2-N3	175.5
N2-N3-C4	111.8
N3-C4-O5	123.1
N3-C4-C6	110.5
O5-C4-C6	126.4
C4-C6-C7	113.0
C4-C6-C10	109.3
C7-C6-C10	106.0
C6-C7-C8	104.9
C7-C8-C9	102.9
C8-C9-C10	102.9
C9-C10-S11	110.6
C9-C10-C6	104.6
S11-C10-C6	115.2

## [N-]=[N+]=NC1CCCC1

bond	length (Å)
N1=N2	1.136
N2=N3	1.231
N3-C4	1.487
C4-C5	1.519
C5-C6	1.534
C6-C7	1.548
C7-C8	1.540
C8-C4	1.526
C4-H9	1.092
C5-H10	1.091
C5-H11	1.088
C6-H12	1.088
C6-H13	1.088
C7-H14	1.088
C7-H15	1.088
C8-H16	1.091
C8-H17	1.090

angle	value (degrees)
N1-N2-N3	174.6
N2-N3-C4	113.8
N3-C4-C5	106.8
N3-C4-C8	111.7
C5-C4-C8	102.9
C4-C5-C6	103.8
C5-C6-C7	105.5
C6-C7-C8	105.8
C7-C8-C4	104.6

## [N-]=[N+]=N[C@@H]1CCC[C@@H]1CN

bond	length (Å)
N1=N2	1.135
N2=N3	1.231
N3-C4	1.483
C4-C5	1.521
C5-C6	1.536
C6-C7	1.547
C7-C8	1.537
C8-C9	1.515
C9-N10	1.462
C8-C4	1.534
C4-H11	1.089
C5-H12	1.091
C5-H13	1.088
C6-H14	1.088
C6-H15	1.088
C7-H16	1.089
C7-H17	1.090
C8-H18	1.096
C9-H19	1.096
C9-H20	1.091
N10-H21	1.011
N10-H22	1.012

angle	value (degrees)
N1-N2-N3	173.2
N2-N3-C4	115.2
N3-C4-C5	107.2
N3-C4-C8	110.9
C5-C4-C8	102.2
C4-C5-C6	104.1
C5-C6-C7	105.4
C6-C7-C8	106.0
C7-C8-C9	114.0
C7-C8-C4	103.9
C9-C8-C4	115.1
C8-C9-N10	110.4

## [N-]=[N+]=N[C@@H]1CCC[C@H]1CN

bond	length (Å)
N1=N2	1.136
N2=N3	1.230
N3-C4	1.487
C4-C5	1.525
C5-C6	1.526
C6-C7	1.528
C7-C8	1.540
C8-C9	1.519
C9-N10	1.460
C8-C4	1.549
C4-H11	1.090
C5-H12	1.092
C5-H13	1.088
C6-H14	1.089
C6-H15	1.091
C7-H16	1.094
C7-H17	1.089
C8-H18	1.094
C9-H19	1.097
C9-H20	1.093
N10-H21	1.011
N10-H22	1.012

angle	value (degrees)
N1-N2-N3	174.5
N2-N3-C4	113.8
N3-C4-C5	107.0
N3-C4-C8	112.1
C5-C4-C8	105.4
C4-C5-C6	103.6
C5-C6-C7	102.1
C6-C7-C8	104.8
C7-C8-C9	113.0
C7-C8-C4	105.6
C9-C8-C4	112.3
C8-C9-N10	110.1

## [N-]=[N+]=N[C@@H]1CCC[C@@H]1[N+](=O)[O-]

bond	length (Å)
N1=N2	1.132
N2=N3	1.236
N3-C4	1.476
C4-C5	1.523
C5-C6	1.537
C6-C7	1.547
C7-C8	1.529
C8-N9	1.497
N9=O10	1.218
N9-O11	1.223
C8-C4	1.529
C4-H12	1.088
C5-H13	1.087
C5-H14	1.091
C6-H15	1.087
C6-H16	1.087
C7-H17	1.086
C7-H18	1.086
C8-H19	1.091

angle	value (degrees)
N1-N2-N3	173.4
N2-N3-C4	114.5
N3-C4-C5	108.1
N3-C4-C8	109.6
C5-C4-C8	100.6
C4-C5-C6	103.9
C5-C6-C7	105.6
C6-C7-C8	104.6
C7-C8-N9	114.1
C7-C8-C4	105.7
N9-C8-C4	112.3
C8-N9-O10	118.1
C8-N9-O11	116.5
O10-N9-O11	125.3

## [N-]=[N+]=N[C@@H]1CCC[C@H]1[N+](=O)[O-]

bond	length (Å)
N1=N2	1.134
N2=N3	1.234
N3-C4	1.482
C4-C5	1.527
C5-C6	1.526
C6-C7	1.532
C7-C8	1.541
C8-N9	1.495
N9=O10	1.224
N9-O11	1.219
C8-C4	1.539
C4-H12	1.090
C5-H13	1.089
C5-H14	1.090
C6-H15	1.087
C6-H16	1.090
C7-H17	1.089
C7-H18	1.087
C8-H19	1.084

angle	value (degrees)
N1-N2-N3	174.1
N2-N3-C4	113.5
N3-C4-C5	112.0
N3-C4-C8	104.9
C5-C4-C8	104.8
C4-C5-C6	103.2
C5-C6-C7	102.9
C6-C7-C8	104.8
C7-C8-N9	110.0
C7-C8-C4	106.5
N9-C8-C4	110.2
C8-N9-O10	117.0
C8-N9-O11	117.8
O10-N9-O11	125.3